Calculated isomers of C6H6BrNO4 (gas phase, 298.15 K, ±2 kJ/mol):

isomer                             ΔH relative to the lowest isomer listed (kJ/mol)
CC(=O)O[C@@H]1C(=O)NC(=O)[C@H]1Br  0.0
COC(=O)[C@@H]1C(=O)NC(=O)[C@H]1Br  11.4